Calculated conformers (isolated molecules, atoms numbered as in the SMILES, hydrogens last, from a machine-learned potential, ±0.004 eV):

CCNC(=S)NC=O:

| conformer | shape | ΔE (eV) |
| --- | --- | --- |
| 1 | C1-C2-N3-C4 85°; C2-N3-C4-S5 2°; N3-C4-N6-C7 1°; C4-N6-C7-O8 0°; hydrogen bond N3-H···O8 1.88 Å | 0.000 |
| 2 | C1-C2-N3-C4 179°; C2-N3-C4-S5 0°; N3-C4-N6-C7 0°; C4-N6-C7-O8 0°; hydrogen bond N3-H···O8 1.89 Å | 0.004 |
| 3 | C1-C2-N3-C4 85°; C2-N3-C4-S5 2°; N3-C4-N6-C7 178°; C4-N6-C7-O8 179° | 0.266 |
| 4 | C1-C2-N3-C4 178°; C2-N3-C4-S5 -1°; N3-C4-N6-C7 179°; C4-N6-C7-O8 180° | 0.272 |
| 5 | C1-C2-N3-C4 180°; C2-N3-C4-S5 -180°; N3-C4-N6-C7 180°; C4-N6-C7-O8 -179° | 0.290 |

CCNC(=S)NCC(=O)O:

| conformer | shape | ΔE (eV) |
| --- | --- | --- |
| 1 | C1-C2-N3-C4 -180°; C2-N3-C4-S5 -180°; N3-C4-N6-C7 -179°; C4-N6-C7-C8 179°; N6-C7-C8-O9 -1° | 0.000 |
| 2 | C1-C2-N3-C4 82°; C2-N3-C4-S5 7°; N3-C4-N6-C7 -176°; C4-N6-C7-C8 176°; N6-C7-C8-O9 -3° | 0.015 |
| 3 | C1-C2-N3-C4 -77°; C2-N3-C4-S5 176°; N3-C4-N6-C7 -179°; C4-N6-C7-C8 -178°; N6-C7-C8-O9 1° | 0.019 |
| 4 | C1-C2-N3-C4 75°; C2-N3-C4-S5 -170°; N3-C4-N6-C7 -166°; C4-N6-C7-C8 85°; N6-C7-C8-O9 11° | 0.070 |
| 5 | C1-C2-N3-C4 173°; C2-N3-C4-S5 -3°; N3-C4-N6-C7 34°; C4-N6-C7-C8 -90°; N6-C7-C8-O9 40°; hydrogen bond N3-H···O9 1.98 Å | 0.100 |

CCNC(=S)NCF:

| conformer | shape | ΔE (eV) |
| --- | --- | --- |
| 1 | C1-C2-N3-C4 83°; C2-N3-C4-S5 1°; N3-C4-N6-C7 -16°; C4-N6-C7-F8 77° | 0.000 |
| 2 | C1-C2-N3-C4 84°; C2-N3-C4-S5 2°; N3-C4-N6-C7 167°; C4-N6-C7-F8 -86° | 0.069 |
| 3 | C1-C2-N3-C4 -179°; C2-N3-C4-S5 179°; N3-C4-N6-C7 -170°; C4-N6-C7-F8 89° | 0.081 |
| 4 | C1-C2-N3-C4 75°; C2-N3-C4-S5 -173°; N3-C4-N6-C7 -169°; C4-N6-C7-F8 89° | 0.101 |

CCNC(=S)NCN:

| conformer | shape | ΔE (eV) |
| --- | --- | --- |
| 1 | C1-C2-N3-C4 85°; C2-N3-C4-S5 -1°; N3-C4-N6-C7 25°; C4-N6-C7-N8 -73°; N6-C7-N8-H18 -63°; hydrogen bond N3-H···N8 2.07 Å | 0.000 |
| 2 | C1-C2-N3-C4 171°; C2-N3-C4-S5 -3°; N3-C4-N6-C7 25°; C4-N6-C7-N8 -74°; N6-C7-N8-H18 -63°; hydrogen bond N3-H···N8 2.08 Å | 0.004 |
| 3 | C1-C2-N3-C4 -176°; C2-N3-C4-S5 175°; N3-C4-N6-C7 -179°; C4-N6-C7-N8 73°; N6-C7-N8-H18 -63° | 0.023 |
| 4 | C1-C2-N3-C4 83°; C2-N3-C4-S5 5°; N3-C4-N6-C7 -179°; C4-N6-C7-N8 -74°; N6-C7-N8-H18 63° | 0.043 |
| 5 | C1-C2-N3-C4 179°; C2-N3-C4-S5 -6°; N3-C4-N6-C7 175°; C4-N6-C7-N8 -71°; N6-C7-N8-H18 -57° | 0.044 |

CCNC(=S)NOC:

| conformer | shape | ΔE (eV) |
| --- | --- | --- |
| 1 | C1-C2-N3-C4 -86°; C2-N3-C4-S5 -3°; N3-C4-N6-O7 -22°; C4-N6-O7-C8 124° | 0.000 |
| 2 | C1-C2-N3-C4 85°; C2-N3-C4-S5 3°; N3-C4-N6-O7 -21°; C4-N6-O7-C8 125° | 0.001 |
| 3 | C1-C2-N3-C4 84°; C2-N3-C4-S5 6°; N3-C4-N6-O7 -24°; C4-N6-O7-C8 -78° | 0.049 |
| 4 | C1-C2-N3-C4 85°; C2-N3-C4-S5 1°; N3-C4-N6-O7 26°; C4-N6-O7-C8 78° | 0.060 |
| 5 | C1-C2-N3-C4 152°; C2-N3-C4-S5 -162°; N3-C4-N6-O7 43°; C4-N6-O7-C8 -145° | 0.233 |

CCNC(=S)NP(C)C:

| conformer | shape | ΔE (eV) |
| --- | --- | --- |
| 1 | C1-C2-N3-C4 83°; C2-N3-C4-S5 3°; N3-C4-N6-P7 3°; C4-N6-P7-C8 125° | 0.000 |
| 2 | C1-C2-N3-C4 -179°; C2-N3-C4-S5 0°; N3-C4-N6-P7 -1°; C4-N6-P7-C8 130° | 0.011 |
| 3 | C1-C2-N3-C4 -84°; C2-N3-C4-S5 -5°; N3-C4-N6-P7 -177°; C4-N6-P7-C8 175° | 0.159 |
| 4 | C1-C2-N3-C4 85°; C2-N3-C4-S5 4°; N3-C4-N6-P7 0°; C4-N6-P7-C8 53° | 0.184 |